**Bond dissociation enthalpy by substituent (computed, isolated molecules, 298.15 K, machine-learned potential, ±0.03 eV)**

substituent	molecule	product	bond dissociation enthalpy (eV)
trimethylsilyl	C[Si](C)(C)CC(N)c1ccc(F)cc1	C[Si](C)(C)C[C](N)c1ccc(F)cc1 + [H]	3.451
allyl	C=CCCC(N)c1ccc(F)cc1	C=CCC[C](N)c1ccc(F)cc1 + [H]	3.522
cyclobutyl	NC(CC1CCC1)c1ccc(F)cc1	N[C](CC1CCC1)c1ccc(F)cc1 + [H]	3.550
formyl	NC(CC=O)c1ccc(F)cc1	N[C](CC=O)c1ccc(F)cc1 + [H]	3.605
H	CC(N)c1ccc(F)cc1	C[C](N)c1ccc(F)cc1 + [H]	3.535